Bond lengths and angles (computed, isolated molecules, atoms numbered as in the SMILES, hydrogens last)

**C[C@@H]1c2n[nH]nc2O[C@]1(C)Cl**

| bond | length (Å) |
| --- | --- |
| C1-C2 | 1.516 |
| C2-C3 | 1.491 |
| C3:N4 | 1.325 |
| N4:N5 | 1.336 |
| N5:N6 | 1.348 |
| N6:C7 | 1.314 |
| C7-O8 | 1.354 |
| O8-C9 | 1.438 |
| C9-C10 | 1.503 |
| C9-Cl11 | 1.806 |
| C9-C2 | 1.572 |
| C7:C3 | 1.381 |
| C1-H12 | 1.088 |
| C1-H13 | 1.089 |
| C1-H14 | 1.086 |
| C2-H15 | 1.095 |
| N5-H16 | 1.002 |
| C10-H17 | 1.088 |
| C10-H18 | 1.087 |
| C10-H19 | 1.089 |

| angle | value (degrees) |
| --- | --- |
| C1-C2-C3 | 117.7 |
| C1-C2-C9 | 116.7 |
| C3-C2-C9 | 98.4 |
| C2-C3-N4 | 142.6 |
| C2-C3-C7 | 108.7 |
| N4-C3-C7 | 108.7 |
| C3-N4-N5 | 101.8 |
| N4-N5-N6 | 117.6 |
| N5-N6-C7 | 100.0 |
| N6-C7-O8 | 133.4 |
| N6-C7-C3 | 111.9 |
| O8-C7-C3 | 114.7 |
| C7-O8-C9 | 104.4 |
| O8-C9-C10 | 108.7 |

**C[C@@H]1c2nc(N)ccc2[C@](C)(C(F)(F)F)[C@H]1NO**

| bond | length (Å) |
| --- | --- |
| C1-C2 | 1.518 |
| C2-C3 | 1.503 |
| C3:N4 | 1.332 |
| N4:C5 | 1.335 |
| C5-N6 | 1.380 |
| C5:C7 | 1.405 |
| C7:C8 | 1.383 |
| C8:C9 | 1.392 |
| C9-C10 | 1.510 |
| C10-C11 | 1.531 |
| C10-C12 | 1.518 |
| C12-F13 | 1.347 |
| C12-F14 | 1.337 |
| C12-F15 | 1.340 |
| C10-C16 | 1.568 |
| C16-N17 | 1.454 |
| N17-O18 | 1.439 |
| C16-C2 | 1.533 |
| C9:C3 | 1.387 |
| C1-H19 | 1.088 |
| C1-H20 | 1.089 |
| C1-H21 | 1.091 |
| C2-H22 | 1.094 |
| N6-H23 | 1.004 |
| N6-H24 | 1.006 |
| C7-H25 | 1.081 |
| C8-H26 | 1.081 |
| C11-H27 | 1.088 |
| C11-H28 | 1.088 |
| C11-H29 | 1.086 |
| C16-H30 | 1.094 |
| N17-H31 | 1.014 |
| O18-H32 | 0.959 |

| angle | value (degrees) |
| --- | --- |
| C1-C2-C3 | 114.7 |
| C1-C2-C16 | 113.8 |
| C3-C2-C16 | 101.9 |
| C2-C3-N4 | 123.3 |
| C2-C3-C9 | 111.7 |
| N4-C3-C9 | 125.0 |
| C3-N4-C5 | 116.4 |
| N4-C5-N6 | 116.1 |
| N4-C5-C7 | 123.2 |
| N6-C5-C7 | 120.7 |
| C5-C7-C8 | 119.2 |
| C7-C8-C9 | 118.0 |
| C8-C9-C10 | 130.9 |
| C8-C9-C3 | 118.2 |

**C[C@@H]1c2ncc(/N=N/C3CCCC3)nc2S[C@@H]1Br**

| bond | length (Å) |
| --- | --- |
| C1-C2 | 1.516 |
| C2-C3 | 1.500 |
| C3:N4 | 1.321 |
| N4:C5 | 1.341 |
| C5:C6 | 1.392 |
| C6-N7 | 1.430 |
| N7=N8 | 1.245 |
| N8-C9 | 1.464 |
| C9-C10 | 1.547 |
| C10-C11 | 1.533 |
| C11-C12 | 1.526 |
| C12-C13 | 1.527 |
| C6:N14 | 1.336 |
| N14:C15 | 1.318 |
| C15-S16 | 1.755 |
| S16-C17 | 1.807 |
| C17-Br18 | 1.967 |
| C17-C2 | 1.534 |
| C15:C3 | 1.403 |
| C13-C9 | 1.539 |
| C1-H19 | 1.088 |
| C1-H20 | 1.089 |
| C1-H21 | 1.087 |
| C2-H22 | 1.099 |
| C5-H23 | 1.079 |
| C9-H24 | 1.090 |
| C10-H25 | 1.091 |
| C10-H26 | 1.088 |
| C11-H27 | 1.092 |
| C11-H28 | 1.088 |
| C12-H29 | 1.092 |
| C12-H30 | 1.089 |
| C13-H31 | 1.091 |
| C13-H32 | 1.089 |
| C17-H33 | 1.084 |

| angle | value (degrees) |
| --- | --- |
| C1-C2-C3 | 115.0 |
| C1-C2-C17 | 116.9 |
| C3-C2-C17 | 104.6 |
| C2-C3-N4 | 124.8 |
| C2-C3-C15 | 113.5 |
| N4-C3-C15 | 121.6 |
| C3-N4-C5 | 115.7 |
| N4-C5-C6 | 121.7 |
| C5-C6-N7 | 122.8 |
| C5-C6-N14 | 123.0 |
| N7-C6-N14 | 114.1 |
| C6-N7-N8 | 112.8 |
| N7-N8-C9 | 112.8 |
| N8-C9-C10 | 108.4 |

**C[C@@H]1c2ncncc2C[C@H]1S(N)(=O)=O**

| bond | length (Å) |
| --- | --- |
| C1-C2 | 1.519 |
| C2-C3 | 1.507 |
| C3:N4 | 1.327 |
| N4:C5 | 1.339 |
| C5:N6 | 1.332 |
| N6:C7 | 1.339 |
| C7:C8 | 1.381 |
| C8-C9 | 1.501 |
| C9-C10 | 1.543 |
| C10-S11 | 1.772 |
| S11-N12 | 1.647 |
| S11=O13 | 1.430 |
| S11=O14 | 1.429 |
| C10-C2 | 1.548 |
| C8:C3 | 1.390 |
| C1-H15 | 1.087 |
| C1-H16 | 1.091 |
| C1-H17 | 1.088 |
| C2-H18 | 1.095 |
| C5-H19 | 1.082 |
| C7-H20 | 1.083 |
| C9-H21 | 1.087 |
| C9-H22 | 1.092 |
| C10-H23 | 1.091 |
| N12-H24 | 1.010 |
| N12-H25 | 1.010 |

| angle | value (degrees) |
| --- | --- |
| C1-C2-C3 | 114.0 |
| C1-C2-C10 | 114.6 |
| C3-C2-C10 | 101.3 |
| C2-C3-N4 | 124.5 |
| C2-C3-C8 | 111.9 |
| N4-C3-C8 | 123.6 |
| C3-N4-C5 | 114.4 |
| N4-C5-N6 | 127.5 |
| C5-N6-C7 | 116.6 |
| N6-C7-C8 | 121.1 |
| C7-C8-C9 | 132.2 |
| C7-C8-C3 | 116.8 |
| C9-C8-C3 | 111.0 |
| C8-C9-C10 | 102.0 |

**C[C@@H]1c2nsc(N)c2C[C@@H]2CC[C@@H]21**

| bond | length (Å) |
| --- | --- |
| C1-C2 | 1.519 |
| C2-C3 | 1.501 |
| C3:N4 | 1.316 |
| N4:S5 | 1.660 |
| S5:C6 | 1.722 |
| C6-N7 | 1.387 |
| C6:C8 | 1.370 |
| C8-C9 | 1.496 |
| C9-C10 | 1.529 |
| C10-C11 | 1.549 |
| C11-C12 | 1.546 |
| C12-C13 | 1.550 |
| C13-C2 | 1.531 |
| C8:C3 | 1.422 |
| C13-C10 | 1.563 |
| C1-H14 | 1.090 |
| C1-H15 | 1.090 |
| C1-H16 | 1.088 |
| C2-H17 | 1.097 |
| N7-H18 | 1.008 |
| N7-H19 | 1.007 |
| C9-H20 | 1.094 |
| C9-H21 | 1.094 |
| C10-H22 | 1.089 |
| C11-H23 | 1.088 |
| C11-H24 | 1.090 |
| C12-H25 | 1.088 |
| C12-H26 | 1.090 |
| C13-H27 | 1.090 |

| angle | value (degrees) |
| --- | --- |
| C1-C2-C3 | 113.2 |
| C1-C2-C13 | 111.9 |
| C3-C2-C13 | 108.0 |
| C2-C3-N4 | 123.2 |
| C2-C3-C8 | 119.2 |
| N4-C3-C8 | 117.5 |
| C3-N4-S5 | 108.4 |
| N4-S5-C6 | 95.5 |
| S5-C6-N7 | 122.9 |
| S5-C6-C8 | 108.5 |
| N7-C6-C8 | 128.5 |
| C6-C8-C9 | 129.6 |
| C6-C8-C3 | 110.1 |
| C9-C8-C3 | 120.3 |

**C[C@@H]1c2nsc(N)c2C[C@H]2CC[C@@H]21**

| bond | length (Å) |
| --- | --- |
| C1-C2 | 1.526 |
| C2-C3 | 1.518 |
| C3:N4 | 1.319 |
| N4:S5 | 1.653 |
| S5:C6 | 1.714 |
| C6-N7 | 1.387 |
| C6:C8 | 1.373 |
| C8-C9 | 1.512 |
| C9-C10 | 1.512 |
| C10-C11 | 1.543 |
| C11-C12 | 1.555 |
| C12-C13 | 1.544 |
| C13-C2 | 1.519 |
| C8:C3 | 1.434 |
| C13-C10 | 1.529 |
| C1-H14 | 1.090 |
| C1-H15 | 1.088 |
| C1-H16 | 1.090 |
| C2-H17 | 1.092 |
| N7-H18 | 1.006 |
| N7-H19 | 1.008 |
| C9-H20 | 1.093 |
| C9-H21 | 1.096 |
| C10-H22 | 1.094 |
| C11-H23 | 1.090 |
| C11-H24 | 1.087 |
| C12-H25 | 1.087 |
| C12-H26 | 1.090 |
| C13-H27 | 1.096 |

| angle | value (degrees) |
| --- | --- |
| C1-C2-C3 | 110.8 |
| C1-C2-C13 | 114.2 |
| C3-C2-C13 | 105.1 |
| C2-C3-N4 | 119.1 |
| C2-C3-C8 | 124.2 |
| N4-C3-C8 | 116.7 |
| C3-N4-S5 | 109.3 |
| N4-S5-C6 | 95.3 |
| S5-C6-N7 | 123.8 |
| S5-C6-C8 | 109.1 |
| N7-C6-C8 | 127.0 |
| C6-C8-C9 | 125.0 |
| C6-C8-C3 | 109.6 |
| C9-C8-C3 | 125.4 |